Computed geometry and vibrations (isolated molecules, Å, at the energy minimum):

CN1[C@@H](N)CC[C@H](Cl)[C@@]2([Si](C)(C)C)C[C@@H]12, C11H23ClN2Si

Vibrational wavenumbers, cm⁻¹: 50, 65, 87, 110, 130, 137, 177, 182, 192, 201, 209, 216, 226, 236, 252, 260, 281, 299, 303, 324, 344, 388, 403, 467, 485, 498, 530, 556, 628, 666, 682, 695, 701, 750, 764, 778, 785, 825, 847, 862, 865, 874, 909, 914, 922, 960, 1007, 1030, 1050, 1062, 1077, 1102, 1120, 1141, 1161, 1168, 1208, 1216, 1247, 1261, 1278, 1286, 1286, 1293, 1294, 1305, 1354, 1366, 1389, 1397, 1412, 1430, 1455, 1457, 1462, 1464, 1469, 1473, 1479, 1481, 1491, 1498, 1506, 1512, 1663, 2938, 2953, 3021, 3024, 3025, 3029, 3055, 3059, 3090, 3092, 3095, 3101, 3103, 3105, 3109, 3113, 3124, 3124, 3134, 3140, 3215, 3508, 3607
Zero-point energy: 8.998 eV
Entropy at 298.15 K (vibrations below 60 cm^-1 counted as 60): 561.0 J/(mol K)
Rotational constants (GHz): 0.676, 0.368, 0.312

38
C11H23ClN2Si
C -2.344 1.528 1.463
C 2.592 -0.663 -1.955
H 1.568 2.295 1.783
H -0.016 0.706 -2.258
H -1.119 -0.306 3.898
H 1.779 -1.778 0.960
C -1.764 -1.102 -0.791
H -0.244 -2.367 0.048
C -0.471 0.538 3.668
H -2.152 -0.101 -0.603
H 2.061 -0.177 1.795
H 2.843 0.372 -2.236
H -3.037 0.693 1.556
H 1.326 -0.022 -4.066
H -2.428 1.935 0.454
H 0.550 0.259 3.932
H 3.274 -0.966 -1.164
C -1.100 -1.170 -2.163
H 0.413 2.937 0.611
H 2.760 -1.309 -2.811
H -2.620 -1.777 -0.804
H 0.677 -1.523 -4.003
N 1.232 -0.800 -1.451
H -2.661 2.307 2.159
H 0.229 3.298 2.325
C 1.517 -0.732 1.043
H 1.416 1.006 -0.325
H -0.761 1.378 4.302
N 0.506 -0.546 -3.799
Cl -1.816 -2.104 1.747
Si -0.590 1.027 1.870
C -0.836 -1.504 0.345
H -1.825 -0.850 -2.912
C 1.142 -0.045 -0.229
C 0.063 -0.373 0.783
C 0.175 -0.368 -2.404
C 0.514 2.520 1.614
H -0.852 -2.214 -2.380

CN1[C@H](N)CC[C@@H](Cl)[C@@]2([Si](C)(C)C)C[C@@H]12, C11H23ClN2Si

Vibrational wavenumbers, cm⁻¹: 27, 56, 68, 105, 123, 149, 156, 169, 172, 180, 195, 204, 223, 227, 243, 249, 276, 288, 316, 324, 337, 352, 399, 414, 496, 524, 561, 595, 637, 670, 676, 695, 700, 733, 762, 768, 798, 822, 831, 859, 861, 870, 878, 923, 934, 955, 1025, 1040, 1054, 1067, 1077, 1098, 1126, 1136, 1156, 1162, 1192, 1199, 1238, 1266, 1282, 1287, 1291, 1298, 1312, 1319, 1350, 1381, 1385, 1412, 1422, 1425, 1455, 1456, 1457, 1460, 1469, 1472, 1475, 1487, 1491, 1494, 1500, 1522, 1655, 2947, 3022, 3026, 3028, 3028, 3031, 3043, 3046, 3062, 3070, 3101, 3102, 3106, 3107, 3110, 3114, 3115, 3120, 3121, 3132, 3224, 3497, 3591
Zero-point energy: 8.985 eV
Entropy at 298.15 K (vibrations below 60 cm^-1 counted as 60): 569.6 J/(mol K)
Rotational constants (GHz): 0.588, 0.412, 0.336

38
C11H23ClN2Si
H -2.964 0.136 -0.188
H -0.132 -0.392 -3.677
N -1.120 -0.112 -1.802
H 0.472 -2.666 -0.268
H -2.154 1.525 -2.417
H 2.982 -1.071 -0.397
C -1.056 -0.658 -3.144
H 1.094 1.942 2.030
C 1.875 1.352 1.547
C -1.369 -0.083 1.249
H 2.117 -1.004 3.787
H -0.671 2.078 0.140
C 1.205 -1.131 3.201
C -1.286 1.337 -1.781
H 0.962 -2.194 3.178
H -1.312 -2.301 -0.434
Si 1.438 -0.467 1.473
Cl -2.272 -1.376 2.132
H -3.020 1.244 1.179
H 2.795 1.503 2.114
H -2.177 2.734 -0.442
C -1.605 1.811 -0.364
H 2.033 1.764 0.548
H 3.761 -1.211 1.174
H -0.996 0.548 2.057
C -0.307 -1.919 -0.320
H 0.395 -0.625 3.727
H 0.957 -0.452 -1.393
N -0.204 2.157 -2.308
C 2.830 -1.391 0.634
C -0.164 -0.667 0.518
H -1.905 -0.297 -3.724
C -2.356 0.766 0.458
C -0.049 -0.618 -1.002
H 0.014 1.917 -3.266
H -1.108 -1.745 -3.092
H 0.638 2.036 -1.759
H 2.657 -2.468 0.632

CN1[C@H](N)NCC[C@@H]1[Si](C)(C)CO, C8H21N3OSi

Vibrational wavenumbers, cm⁻¹: 55, 72, 93, 121, 130, 145, 171, 184, 195, 209, 218, 236, 251, 260, 266, 314, 352, 363, 387, 429, 463, 497, 558, 581, 636, 687, 695, 710, 722, 728, 772, 788, 828, 831, 862, 868, 890, 931, 935, 990, 1027, 1038, 1078, 1099, 1125, 1152, 1158, 1180, 1195, 1220, 1241, 1268, 1279, 1288, 1293, 1297, 1302, 1340, 1372, 1386, 1398, 1408, 1457, 1459, 1462, 1470, 1472, 1474, 1483, 1490, 1496, 1500, 1506, 1518, 1646, 2881, 2942, 2962, 2983, 3026, 3028, 3028, 3031, 3061, 3084, 3094, 3103, 3107, 3116, 3122, 3125, 3175, 3480, 3488, 3586, 3594
Zero-point energy: 8.184 eV
Entropy at 298.15 K (vibrations below 60 cm^-1 counted as 60): 521.1 J/(mol K)
Rotational constants (GHz): 1.024, 0.512, 0.457

34
C8H21N3OSi
N 2.835 0.744 0.118
O 0.087 -2.539 0.175
H -0.319 1.633 0.001
H 1.836 1.801 -1.330
H 3.638 0.566 -2.266
H 0.252 1.091 2.301
H -2.956 -0.960 2.533
H -0.325 1.233 -2.324
H 1.013 -0.423 1.822
H 0.595 -1.835 -0.260
H -3.022 0.294 -1.436
H 0.524 -0.174 -2.991
C 2.128 1.317 1.256
C -1.288 -2.194 -0.032
H -1.241 -0.919 2.937
H -2.146 0.587 2.758
H -4.023 -0.254 -0.092
N 0.740 0.047 -0.917
C -0.048 0.184 -2.143
H -1.580 -2.364 -1.076
Si -1.639 -0.421 0.533
C -2.022 -0.422 2.363
H -1.880 -2.891 0.564
C 0.811 0.603 1.501
H 2.776 1.272 2.131
C -0.038 0.587 0.228
H 3.089 -0.217 0.328
H 1.946 2.372 1.038
H 2.866 -0.846 -1.991
N 2.725 0.138 -2.190
C 2.028 0.745 -1.082
H -3.280 1.340 -0.042
H -0.961 -0.400 -2.063
C -3.121 0.305 -0.351

CN1[C@@H](O)[C@@H]([Si](C)(C)C)[C@@H](Br)[C@H](C(=O)O)[C@@H]1F, C10H19BrFNO3Si

Vibrational wavenumbers, cm⁻¹: 34, 54, 79, 93, 94, 124, 139, 143, 157, 161, 168, 175, 187, 193, 195, 208, 217, 229, 251, 269, 312, 318, 330, 383, 418, 442, 471, 535, 565, 614, 640, 668, 684, 691, 705, 708, 743, 765, 774, 806, 815, 838, 864, 871, 881, 898, 918, 963, 993, 1017, 1070, 1102, 1106, 1150, 1166, 1184, 1198, 1214, 1228, 1259, 1281, 1290, 1291, 1293, 1299, 1326, 1344, 1369, 1386, 1404, 1424, 1444, 1457, 1461, 1464, 1464, 1470, 1474, 1482, 1494, 1505, 1519, 1825, 2983, 3024, 3025, 3026, 3032, 3036, 3076, 3108, 3108, 3109, 3112, 3114, 3114, 3119, 3131, 3136, 3166, 3303, 3762
Zero-point energy: 7.918 eV
Entropy at 298.15 K (vibrations below 60 cm^-1 counted as 60): 608.7 J/(mol K)
Rotational constants (GHz): 0.418, 0.279, 0.261

36
C10H19BrFNO3Si
H -2.735 -2.499 2.110
H 2.855 1.845 -2.621
H 0.807 0.379 3.244
H 0.122 -2.367 1.484
H 1.240 -1.302 -2.904
H 3.176 0.647 -1.370
N -1.296 -1.282 1.199
F -1.131 -1.369 3.477
Br 0.140 2.477 1.380
H 2.600 2.260 -0.931
C 2.505 1.457 -1.664
C 0.862 0.650 1.106
C 1.500 -1.394 2.333
C -0.920 -0.545 2.389
H 1.932 0.828 1.043
H 0.876 -0.056 -4.096
H -0.432 -0.819 -3.204
H -3.390 -0.988 1.436
C 0.333 -0.001 -0.163
H 0.937 -0.915 -0.258
H -1.336 -1.168 -0.844
C 0.552 -0.183 2.348
C -0.377 2.297 -2.267
C 0.592 -0.451 -3.119
H -1.718 1.353 0.265
H -2.902 -2.307 0.360
O -2.068 0.551 -0.139
H -1.546 0.340 2.547
Si 0.738 0.875 -1.812
H -1.416 1.977 -2.335
O 2.621 -1.287 2.750
H -0.073 2.679 -3.244
H -0.315 3.117 -1.554
C -1.111 -0.484 -0.025
C -2.668 -1.793 1.289
O 1.047 -2.523 1.790